Bonds broken and formed (calculated, isolated molecules, 298.15 K, bond dissociation enthalpies in kJ/mol, ±2 kJ/mol)

CC1CC(Cl)CO1 + C (methane) -> CC1COC(C)C1 + Cl (hydrogen chloride); broken C-Cl in CC1CC(Cl)CO1 346.7, C-H in C (methane) 438.0; formed C-C in CC1COC(C)C1 366.2, Cl-H in Cl (hydrogen chloride) 431.1; ΔH 784.7 - 797.3 = -12.6 kJ/mol

CC1CC(O)CO1 + ClCl (chlorine) -> CC1CC(O)C(Cl)O1 + Cl (hydrogen chloride); broken C-H in CC1CC(O)CO1 387.3, Cl-Cl in ClCl (chlorine) 242.0; formed C-Cl in CC1CC(O)C(Cl)O1 345.5, H-Cl in Cl (hydrogen chloride) 431.1; ΔH 629.3 - 776.6 = -147.3 kJ/mol

CC1CC(S)CO1 + ClCl (chlorine) -> Cl (hydrogen chloride) + CC1CC(S)C(Cl)O1; broken H-C in CC1CC(S)CO1 383.3, Cl-Cl in ClCl (chlorine) 242.0; formed H-Cl in Cl (hydrogen chloride) 431.1, C-Cl in CC1CC(S)C(Cl)O1 341.8; ΔH 625.3 - 772.9 = -147.6 kJ/mol